**Calculated molecules in contact (gas phase, best geometry found, against the relaxed molecules far apart, machine-learned potential, ±0.4 kJ/mol)**

pair: interaction energy (kJ/mol); closest contact
O=[N+]([O-])[C@@H]1C=N1 with fluoromethane (CF): -20.9; O···H 2.68 Å

13
O=[N+]([O-])[C@@H]1C=N1 and CF, interaction energy -20.9 kJ/mol
O 0.611 0.038 2.035
N 0.382 -0.732 1.114
O -0.673 -1.302 0.905
C 1.492 -0.953 0.166
C 1.162 -1.254 -1.191
N 1.487 -2.280 -0.542
H 2.405 -0.513 0.530
H 0.828 -0.931 -2.161
C -1.597 1.607 -0.132
F -0.483 1.196 -0.860
H -2.475 1.124 -0.551
H -1.461 1.312 0.904
H -1.677 2.687 -0.216